Enthalpies of isomers, calculated (gas phase, 298.15 K, machine-learned potential, ±0.2 kcal/mol):

**C6H12O2**

isomer: ΔH relative to the lowest isomer listed (kcal/mol)
COC/C=C/CCO: 0.5
COC/C=C\CCO: 0.0

**C19H27NS**

CC[C@H]1CC[C@H]2[C@H](CC[C@@H]3C[C@@H](Sc4ccccn4)[C@H]32)C1: 5.5
CC[C@H]1CC[C@@H]2[C@H](CC[C@@H]3C[C@H](Sc4ccccn4)[C@@H]32)C1: 1.0
CC[C@H]1CC[C@H]2[C@@H](CC[C@@H]3C[C@H](Sc4ccccn4)[C@H]32)C1: 8.1
CC[C@H]1CC[C@H]2[C@@H](CC[C@H]3C[C@@H](Sc4ccccn4)[C@H]32)C1: 0.0